Geometry and vibrations of CC/C(=N/CBr)OC, C5H10BrNO, computed (isolated molecules, Å, at the energy minimum)

Vibrational wavenumbers, cm⁻¹: 39, 55, 95, 112, 201, 210, 232, 255, 311, 382, 526, 561, 609, 674, 769, 818, 946, 1001, 1077, 1110, 1121, 1133, 1178, 1192, 1244, 1260, 1286, 1305, 1407, 1425, 1472, 1488, 1498, 1504, 1510, 1512, 1515, 1716, 3034, 3049, 3058, 3071, 3093, 3126, 3136, 3150, 3166, 3183
Zero-point energy: 94.1 kcal/mol
Entropy at 298.15 K (vibrations below 60 cm^-1 counted as 60): 420.9 J/(mol K)
Rotational constants (GHz): 2.200, 0.723, 0.601

18
C5H10BrNO
C 2.37 -0.27 -0.23
C 1.10 0.53 -0.44
C -0.13 -0.18 0.03
N -0.06 -1.35 0.54
C -1.28 -1.96 0.95
Br -1.90 -1.25 2.68
O -1.33 0.43 -0.10
C -1.40 1.75 -0.63
H 3.23 0.30 -0.60
H 2.33 -1.22 -0.76
H 2.52 -0.49 0.82
H 0.98 0.78 -1.50
H 1.16 1.49 0.09
H -2.11 -1.80 0.27
H -1.12 -3.01 1.14
H -2.45 2.01 -0.62
H -1.03 1.79 -1.65
H -0.85 2.45 -0.00